Conformers, calculated (isolated molecules, atoms numbered as in the SMILES, hydrogens last, from a machine-learned potential, ±0.1 kcal/mol)

COc1ccc(C(=N)CCCO)cc1:

conformer  shape                                                                                                                             relative energy (kcal/mol)
1          C1-O2-C3-C4 1°; C5-C6-C7-N8 150°; C6-C7-C9-C10 -81°; C7-C9-C10-C11 -51°; C9-C10-C11-O12 -50°; hydrogen bond O12-H···N8 2.13 Å     0.00
2          C1-O2-C3-C4 -179°; C5-C6-C7-N8 148°; C6-C7-C9-C10 -81°; C7-C9-C10-C11 -52°; C9-C10-C11-O12 -49°; hydrogen bond O12-H···N8 2.13 Å  0.04
3          C1-O2-C3-C4 179°; C5-C6-C7-N8 28°; C6-C7-C9-C10 167°; C7-C9-C10-C11 74°; C9-C10-C11-O12 -86°; hydrogen bond O12-H···N8 1.86 Å     0.62
4          C1-O2-C3-C4 179°; C5-C6-C7-N8 30°; C6-C7-C9-C10 167°; C7-C9-C10-C11 88°; C9-C10-C11-O12 -54°; hydrogen bond O12-H···N8 1.95 Å     0.75

Cl[C@@H]1N[C@@H](Cl)[C@H](Cl)S1:

conformer  shape                    relative energy (kcal/mol)
1          differs in other angles  0.00
2          differs in other angles  0.46
3          differs in other angles  2.66

12
Cl[C@@H]1N[C@@H](Cl)[C@H](Cl)S1 conformer 1, 0.00 kcal/mol
Cl -0.4941 0.3457 -2.8838
C -0.8646 0.0785 -1.1732
N -0.1719 1.0514 -0.3643
C 0.1292 0.4877 0.9169
Cl -1.3325 0.4622 1.9466
C 0.6143 -0.9551 0.7140
Cl 2.3654 -0.8817 0.3027
S -0.3938 -1.6141 -0.6039
H -1.9397 0.1730 -1.0689
H 0.6886 1.3288 -0.8229
H 0.8706 1.0888 1.4311
H 0.5284 -1.5651 1.6057

12
Cl[C@@H]1N[C@@H](Cl)[C@H](Cl)S1 conformer 2, 0.46 kcal/mol
Cl -2.4412 1.1132 -0.2282
C -0.7780 0.8531 -0.9539
N -0.3640 -0.5052 -0.9139
C 0.1207 -0.8078 0.4114
Cl 0.8188 -2.4335 0.4514
C 1.1683 0.2622 0.6805
Cl 1.4974 0.4355 2.4089
S 0.4820 1.7781 -0.0493
H -0.8744 1.2199 -1.9681
H -1.0864 -1.1429 -1.2222
H -0.6493 -0.7796 1.1845
H 2.1062 0.0071 0.1989

12
Cl[C@@H]1N[C@@H](Cl)[C@H](Cl)S1 conformer 3, 2.66 kcal/mol
Cl 0.2413 -2.5682 -0.9707
C -0.5787 -1.4016 0.1142
N -0.9835 -0.2394 -0.6169
C 0.1334 0.6773 -0.6420
Cl -0.3916 2.2605 -1.2178
C 0.7346 0.7738 0.7665
Cl 2.4290 1.2914 0.7023
S 0.5356 -0.8819 1.4756
H -1.4366 -1.9215 0.5222
H -1.7850 0.1940 -0.1727
H 0.8915 0.3055 -1.3279
H 0.2100 1.5103 1.3673

Cl[C@@H]1N[C@H](Cl)S[C@H]1Cl:

conformer  shape                    relative energy (kcal/mol)
1          differs in other angles  0.00
2          differs in other angles  2.72
3          differs in other angles  3.40

12
Cl[C@@H]1N[C@H](Cl)S[C@H]1Cl conformer 1, 0.00 kcal/mol
Cl 2.2106 0.9051 -0.2249
C 0.4722 0.6863 -0.6067
N -0.3508 0.8905 0.5403
C -0.4882 -0.2722 1.3515
Cl 0.4650 -0.1879 2.8754
S 0.0805 -1.7206 0.3896
C 0.2581 -0.7484 -1.0964
Cl -1.2088 -0.7589 -2.1419
H 0.2322 1.4105 -1.3766
H -1.2339 1.3184 0.3125
H -1.5141 -0.3993 1.6761
H 1.0771 -1.1234 -1.6989

12
Cl[C@@H]1N[C@H](Cl)S[C@H]1Cl conformer 2, 2.72 kcal/mol
Cl 2.4402 0.1405 -0.9091
C 0.9751 0.0378 0.0702
N 0.1915 -1.1120 -0.3202
C -1.0799 -0.9864 0.3430
Cl -2.3071 -1.9481 -0.4820
S -1.5509 0.7996 0.3889
C 0.1226 1.3069 -0.0775
Cl 0.7497 2.6168 0.9415
H 1.2796 -0.0613 1.1105
H 0.0523 -1.1085 -1.3262
H -1.0181 -1.3599 1.3598
H 0.1449 1.6747 -1.0989

12
Cl[C@@H]1N[C@H](Cl)S[C@H]1Cl conformer 3, 3.40 kcal/mol
Cl 1.6276 1.3148 -1.5317
C 0.6544 0.7757 -0.1282
N 0.9001 -0.5974 0.1857
C -0.2347 -1.3415 0.6083
Cl -0.6384 -2.6710 -0.5702
S -1.6092 -0.1867 0.7903
C -0.8289 0.8697 -0.4503
Cl -1.4309 2.5203 -0.3549
H 0.9073 1.4660 0.6749
H 1.7524 -0.7874 0.6835
H -0.0739 -1.8617 1.5456
H -1.0259 0.4992 -1.4530

CSCC[C@@H](Br)Cc1ccccc1:

conformer  shape                                                                                      relative energy (kcal/mol)
1          C1-S2-C3-C4 -68°; S2-C3-C4-C5 178°; C3-C4-C5-Br6 66°; C4-C5-C7-C8 65°; C5-C7-C8-C9 -103°   0.00
2          C1-S2-C3-C4 71°; S2-C3-C4-C5 -179°; C3-C4-C5-Br6 -65°; C4-C5-C7-C8 56°; C5-C7-C8-C9 66°    0.26
3          C1-S2-C3-C4 74°; S2-C3-C4-C5 63°; C3-C4-C5-Br6 65°; C4-C5-C7-C8 -52°; C5-C7-C8-C9 92°      0.38
4          C1-S2-C3-C4 179°; S2-C3-C4-C5 179°; C3-C4-C5-Br6 66°; C4-C5-C7-C8 67°; C5-C7-C8-C9 -104°   0.50
5          C1-S2-C3-C4 -74°; S2-C3-C4-C5 176°; C3-C4-C5-Br6 -66°; C4-C5-C7-C8 61°; C5-C7-C8-C9 -107°  0.54

COc1ccc([C@@H]2CC[C@@H]2Br)cc1:

conformer  shape                                 relative energy (kcal/mol)
1          C1-O2-C3-C4 -178°; C5-C6-C7-C8 -164°  0.00
2          C1-O2-C3-C4 -179°; C5-C6-C7-C8 21°    0.00
3          C1-O2-C3-C4 179°; C5-C6-C7-C8 -19°    0.23

C=C[C@@H](NC(=O)c1ccccc1)C(C)(C)C:

conformer  shape                                                                                          relative energy (kcal/mol)
1          C1-C2-C3-N4 7°; C2-C3-N4-C5 -123°; C3-N4-C5-O6 -1°; N4-C5-C7-C8 25°; C2-C3-C13-C14 57°         0.00
2          C1-C2-C3-N4 8°; C2-C3-N4-C5 -129°; C3-N4-C5-O6 0°; N4-C5-C7-C8 -24°; C2-C3-C13-C14 59°         0.06
3          C1-C2-C3-N4 116°; C2-C3-N4-C5 43°; C3-N4-C5-O6 4°; N4-C5-C7-C8 27°; C2-C3-C13-C14 60°          3.15
4          C1-C2-C3-N4 128°; C2-C3-N4-C5 -132°; C3-N4-C5-O6 -152°; N4-C5-C7-C8 -144°; C2-C3-C13-C14 180°  3.51
5          C1-C2-C3-N4 -1°; C2-C3-N4-C5 -75°; C3-N4-C5-O6 146°; N4-C5-C7-C8 -44°; C2-C3-C13-C14 171°      3.54